Tautomeric equilibria, computed (gas phase, 298.15 K, machine-learned potential, ±0.012 eV)

tautomer A,tautomer B,ΔH (A to B) (eV),ΔG (A to B) (eV),B at equilibrium (%)
O=C=CC(=O)O,O=C(O)C#CO,1.658,1.622,<1
O=C=CC(F)F,OC#CC(F)F,1.487,1.448,<1
O=C=CC1CC1,OC#CC1CC1,1.298,1.270,<1
O=C=CC1CO1,OC#CC1CO1,1.379,1.346,<1
O=C=CC=O,O=CC#CO,1.619,1.585,<1
O=C=CCC(=O)O,O=C(O)CC#CO,1.330,1.283,<1
O=C=CCC(=O)O,OC#CC=C(O)O,2.110,2.110,<1
O=C=CCC(=O)O,O=C=CC=C(O)O,0.969,0.949,<1
O=C=CCF,OC#CCF,1.422,1.394,<1
O=C=CCO,OC#CCO,1.393,1.359,<1
O=C=CCl,OC#CCl,1.391,1.389,<1
O=C=CF,OC#CF,1.548,1.540,<1
O=C=CO,glyoxal (O=CC=O),-0.660,-0.639,>99
O=C=CO,OC#CO,1.326,1.331,<1